Electron affinities of radicals (computed, gas phase, 298.15 K, machine-learned potential, ±2 kJ/mol)

radical: anion; electron affinity (kJ/mol)
[CH2]C(=O)ONCC(F)F: [CH2-]C(=O)ONCC(F)F; 229
CC(=O)O[N]CC(F)F: CC(=O)O[N-]CC(F)F; 173
[NH]c1[nH]nnc1OC(F)(F)F: [NH-]c1[nH]nnc1OC(F)(F)F; 229
NC1=C(OC(F)(F)F)N=N[N]1: Nc1[n-]nnc1OC(F)(F)F; 290
CCC[C](C(=O)O)c1ccc(C#N)cc1: CCC[C-](C(=O)O)c1ccc(C#N)cc1; 256
CCCC(C([O])=O)c1ccc(C#N)cc1: CCCC(C(=O)[O-])c1ccc(C#N)cc1; 385
[NH]C(=O)C1COC(C=O)C1: [NH-]C(=O)C1COC(C=O)C1; 322
NC(=O)[C]1COC(C=O)C1: NC(=O)[C-]1COC(C=O)C1; 180
NC(=O)C1CO[C](C=O)C1: NC(=O)C1CO[C-](C=O)C1; 176
C[Si](C)(C)COC(=O)[CH]C(F)(F)F: C[Si](C)(C)COC(=O)[CH-]C(F)(F)F; 266